# Enthalpies of homolysis (computed, isolated molecules, 298.15 K, machine-learned potential, ±0.4 kcal/mol)

## C[SiH2]S(C)(=O)=O

bond: radicals formed | enthalpy of homolysis (kcal/mol)
C-S: C[SiH2][S](=O)=O + methyl radical, [CH3] | 63.6
S-Si: C[SiH2] + C[S](=O)=O | 66.1
C-Si: methyl radical, [CH3] + CS(=O)(=O)[SiH2] | 91.7
Si-H: C[SiH]S(C)(=O)=O + hydrogen atom, [H] | 92.1
C-H: [CH2][SiH2]S(C)(=O)=O + hydrogen atom, [H] | 101.7
C-H: [CH2]S(=O)(=O)[SiH2]C + hydrogen atom, [H] | 104.1

## C[SiH2]c1cccs1

C-Si: methyl radical, [CH3] + [SiH2]c1cccs1 | 88.8
Si-H: C[SiH]c1cccs1 + hydrogen atom, [H] | 91.6
C-H: [CH2][SiH2]c1cccs1 + hydrogen atom, [H] | 101.5
C-Si: C[SiH2] + [c]1cccs1 | 108.8
C-H: C[SiH2]c1[c]ccs1 + hydrogen atom, [H] | 114.5
C-H: C[SiH2]c1c[c]cs1 + hydrogen atom, [H] | 115.4
C-H: C[SiH2]c1cc[c]s1 + hydrogen atom, [H] | 117.4